Proton affinities, computed (gas phase, 298.15 K, machine-learned potential, ±0.02 eV)

CP(C)c1csnn1:

ion formed: atom, proton affinity (eV)
C[PH+](C)c1csnn1: P, 9.548
CP(C)c1csn[nH+]1: N, 9.213
CP(C)c1cs[nH+]n1: N, 8.895

CP(C)c1nccnn1:

C[PH+](C)c1nccnn1: P, 9.578
CP(C)c1nccn[nH+]1: N, 9.465
CP(C)c1ncc[nH+]n1: N, 9.227
CP(C)c1nncc[nH+]1: N, 9.003

CP(C)c1ncco1:

CP(C)c1[nH+]cco1: N, 9.541
C[PH+](C)c1ncco1: P, 9.517

CP(C)c1nccs1:

C[PH+](C)c1nccs1: P, 9.690
CP(C)c1[nH+]ccs1: N, 9.679

CP(C)c1ncncn1:

C[PH+](C)c1ncncn1: P, 9.490
CP(C)c1nc[nH+]cn1: N, 9.243
CP(C)c1ncnc[nH+]1: N, 9.173

CP(C)c1ncsn1:

C[PH+](C)c1ncsn1: P, 9.647
CP(C)c1nsc[nH+]1: N, 9.211
CP(C)c1ncs[nH+]1: N, 9.058

CP(C)c1nn[nH]n1:

C[PH+](C)c1nn[nH]n1: P, 9.466
CP(C)c1n[nH]n[nH+]1: N, 9.068
CP(C)c1nn[nH][nH+]1: N, 8.441
CP(C)c1n[nH][nH+]n1: N, 8.317

CP(C)c1nnn[nH]1:

CP(C)c1[nH]nn[nH+]1: N, 9.204
CP(C)c1n[nH+]n[nH]1: N, 9.055
C[PH+](C)c1nnn[nH]1: P, 9.000
CP(C)c1nn[nH+][nH]1: N, 8.412